Computed enthalpies of isomers (isolated molecules, 298.15 K)

**C7H10N2O (±1.9 kJ/mol)**

| isomer | enthalpy above the lowest of these (kJ/mol) |
| --- | --- |
| Nc1ccc(N)c(CO)c1 | 0 |
| NCc1cc(N)cc(O)c1 | 3 |
| C=C(C)c1cc(CO)n[nH]1 | 109 |
| C=Cc1cc(COC)n[nH]1 | 163 |
| CCc1cc([C@H]2CO2)[nH]n1 | 167 |

**C8H15N3O5S2 (±1.2 kJ/mol)**

| isomer | enthalpy above the lowest of these (kJ/mol) |
| --- | --- |
| CC(=O)N[C@]12N[C@H](C)SC[C@H]1O[C@H](S(N)(=O)=O)O2 | 0 |
| CC(=O)N[C@]12N[C@@H](C)SC[C@H]1O[C@@H](S(N)(=O)=O)O2 | 5 |
| CC(=O)N[C@]12N[C@H](C)SC[C@@H]1O[C@H](S(N)(=O)=O)O2 | 30 |
| CC(=O)N[C@]12N[C@H](C)SC[C@@H]1O[C@@H](S(N)(=O)=O)O2 | 39 |

**C14H13NO (±1.1 kJ/mol)**

| isomer | enthalpy above the lowest of these (kJ/mol) |
| --- | --- |
| C=CC/C=C/C(=O)Cc1ccc(C#N)cc1 | 0 |
| C=CC/C=C\C(=O)Cc1ccc(C#N)cc1 | 11 |

**C14H16O2 (±3 kJ/mol)**

| isomer | enthalpy above the lowest of these (kJ/mol) |
| --- | --- |
| O=C1OC[C@H](c2ccccc2)[C@H]1C1CCC1 | 0 |
| O=C(O)C/C=C/[C@H]1C[C@H]1Cc1ccccc1 | 30 |
| COC(=O)/C=C/[C@H]1C[C@@H]1c1ccc(C)cc1 | 56 |
| COc1ccc([C@H]2C=CCC[C@@H]2C=O)cc1 | 58 |
| C=C[C@H]1CC[C@H](c2ccc(OC)cc2)C1=O | 60 |
| C=C(CO/C=C/C(C)=O)c1ccc(C)cc1 | 83 |
| C#CCC(=O)O[C@H](C)CCc1ccccc1 | 89 |
| C=C[C@H](CC(C)=O)O/C=C\c1ccccc1 | 98 |
| C#CC[C@H](O)CC(=O)Cc1ccc(C)cc1 | 112 |
| COc1ccc(/C=C/C(=O)CC2CC2)cc1 | 131 |
| O=C[C@H](/C=C/C1CCC1)Oc1ccccc1 | 164 |
| C=C[C@H](O/C=C/Oc1ccccc1)C(=C)C | 213 |

**C7H13NO3 (±0.9 kJ/mol)**

| isomer | enthalpy above the lowest of these (kJ/mol) |
| --- | --- |
| CO[C@H]1CCC[C@H](C(=O)O)N1 | 0 |
| CO[C@H]1CCC[C@@H](C(=O)O)N1 | 4 |

**C10H13N3O (±1 kJ/mol)**

| isomer | enthalpy above the lowest of these (kJ/mol) |
| --- | --- |
| N#C[C@H](c1ncco1)[C@@H]1CCCCN1 | 0 |
| N#C[C@H](c1ncco1)[C@H]1CCCCN1 | 1 |